Relaxed molecules: calculated positions (Å); atoms in the order of the SMILES, hydrogens last

# C=C[C@H]1N[C@H]1CCl

15
C=C[C@H]1N[C@H]1CCl
C -1.962 -0.297 0.829
C -1.206 0.735 0.462
C 0.262 0.798 0.651
N 0.945 -0.433 1.074
C 1.214 0.111 -0.263
C 0.727 -0.740 -1.390
Cl 0.505 0.262 -2.854
H -3.028 -0.295 0.657
H -1.518 -1.158 1.309
H -1.653 1.597 -0.017
H 0.629 1.729 1.064
H 1.707 -0.212 1.702
H 2.164 0.603 -0.433
H 1.445 -1.515 -1.642
H -0.232 -1.186 -1.150

# C=C(C)[C@@H]1CC[C@H](C=O)CC1

27
C=C(C)[C@@H]1CC[C@H](C=O)CC1
C 0.253 2.869 -1.522
C 0.401 1.550 -1.374
C 1.072 0.719 -2.431
C -0.106 0.851 -0.138
C 1.027 0.218 0.677
C 0.495 -0.392 1.969
C -0.606 -1.423 1.692
C 0.007 -2.679 1.124
O -0.387 -3.270 0.148
C -1.712 -0.853 0.811
C -1.161 -0.212 -0.459
H 0.614 3.380 -2.405
H -0.233 3.468 -0.763
H 0.394 -0.036 -2.829
H 1.938 0.192 -2.030
H 1.408 1.345 -3.255
H -0.578 1.613 0.493
H 1.512 -0.560 0.079
H 1.787 0.968 0.901
H 1.307 -0.857 2.534
H 0.082 0.398 2.601
H -1.024 -1.736 2.657
H 0.881 -3.059 1.689
H -2.417 -1.643 0.554
H -2.257 -0.101 1.389
H -1.975 0.239 -1.028
H -0.721 -0.989 -1.086

C7 [C@H]: H22, C8, C10 anticlockwise seen from C6

# O=C(O)C[C@H](O)/C=C\[C@H]1CO1

21
O=C(O)C[C@H](O)/C=C\[C@H]1CO1
O -2.155 0.186 2.574
C -1.763 1.053 1.830
O -2.449 2.189 1.626
C -0.486 1.012 1.040
C 0.201 -0.350 1.125
O 0.533 -0.663 2.464
C 1.483 -0.338 0.352
C 1.622 -0.617 -0.946
C 0.536 -1.007 -1.860
C 0.568 -0.596 -3.268
O 0.907 -1.928 -2.897
H -3.237 2.139 2.183
H -0.709 1.275 0.005
H 0.176 1.788 1.430
H -0.480 -1.107 0.724
H -0.300 -0.721 2.944
H 2.351 -0.054 0.934
H 2.603 -0.561 -1.402
H -0.435 -1.215 -1.426
H 1.397 0.007 -3.616
H -0.363 -0.491 -3.813

C5 [C@H]: H15, O6, C7 anticlockwise seen from C4
C7=C8 Z: C5 and C9 on the same side

# C=C[C@H](O)[S@](C)=O

15
C=C[C@H](O)[S@](C)=O
C -0.568 2.404 0.959
C 0.384 1.499 0.749
C 0.276 0.411 -0.271
O -0.873 0.444 -1.045
S 0.220 -1.217 0.641
C 0.650 -2.242 -0.767
O -1.251 -1.387 0.837
H -0.453 3.164 1.716
H -1.472 2.403 0.367
H 1.294 1.504 1.336
H 1.155 0.385 -0.919
H -1.548 -0.034 -0.524
H 0.021 -1.958 -1.608
H 0.458 -3.271 -0.475
H 1.706 -2.107 -0.994

C3 [C@H]: H11, O4, S5 anticlockwise seen from C2

# CS/C=C\OCS

15
CS/C=C\OCS
C -2.254 -2.204 -1.106
S -1.379 -1.301 0.183
C -0.163 -0.524 -0.804
C 0.777 0.273 -0.295
O 0.841 0.487 1.052
C 1.797 1.430 1.464
S 1.425 3.140 0.998
H -3.068 -2.732 -0.616
H -1.600 -2.927 -1.586
H -2.669 -1.523 -1.845
H -0.187 -0.699 -1.869
H 1.516 0.768 -0.910
H 2.774 1.219 1.026
H 1.856 1.342 2.542
H 0.336 3.253 1.766

C3=C4 Z: S2 and O5 on the same side

# C=C(C)CB[C@H]1CO1

19
C=C(C)CB[C@H]1CO1
C 1.482 1.093 0.231
C 0.646 0.902 -0.801
C 0.234 2.011 -1.719
C -0.032 -0.438 -1.007
B -0.941 -0.188 0.233
C -0.677 -0.930 1.577
C -0.711 -2.411 1.544
O 0.522 -1.741 1.679
H 1.920 2.065 0.413
H 1.761 0.277 0.882
H -0.852 2.106 -1.738
H 0.665 2.962 -1.416
H 0.556 1.789 -2.739
H 0.661 -1.266 -0.888
H -0.526 -0.469 -1.974
H -1.849 0.585 0.171
H -0.955 -0.491 2.528
H -0.856 -2.917 0.597
H -1.052 -2.941 2.424